Geometry, computed (isolated molecules, Å, at the energy minimum):

17
C7H7N3
C 0.915 -0.393 -2.125
N 0.315 0.694 -2.874
H 1.995 -0.236 -2.085
C 0.070 -1.940 1.065
C -0.356 0.377 1.212
N 0.472 -1.805 -0.198
C 0.435 -0.565 -0.701
H -1.456 3.362 3.105
C -1.141 2.507 2.559
H -0.671 0.510 -3.010
H -0.695 -0.988 2.849
N 0.044 0.534 -0.057
H 0.759 -1.335 -2.646
H 0.094 -2.942 1.474
H 0.363 1.542 -2.324
C -0.779 1.547 1.926
C -0.365 -0.870 1.829
SMILES: C#Cc1ccnc(CN)n1

26
C13H10N2O
C -3.256 -3.215 -0.183
N -1.184 -4.105 0.522
H 1.745 -2.520 0.927
C -4.421 -3.371 -0.449
C 0.103 -3.890 0.802
C -1.867 -3.021 0.139
H -1.252 0.449 -0.991
H 2.967 1.821 1.167
H -0.446 2.758 -1.246
C -0.323 0.749 -0.527
C 2.051 1.503 0.689
H 2.159 -0.491 1.410
C 1.326 2.435 -0.056
C 1.591 0.207 0.812
C 1.131 4.655 -0.845
H 0.676 -4.757 1.103
O 1.858 3.679 -0.120
H 1.705 5.572 -0.767
H -5.447 -3.511 -0.683
C 0.395 -0.194 0.203
C 0.695 -2.643 0.715
C -0.112 -1.572 0.323
H 0.141 4.806 -0.414
H 1.033 4.374 -1.894
N -1.403 -1.774 0.026
C 0.132 2.055 -0.666
SMILES: C#Cc1nccc(-c2ccc(OC)cc2)n1

15
C7H4N2O2
C 1.891 1.552 0.253
N 0.246 -0.173 0.603
C 0.103 1.038 -1.446
H 1.760 0.458 1.754
H 0.490 1.812 -2.090
C -1.310 -1.890 1.072
C -0.996 0.255 -1.772
N -1.466 -0.698 -0.967
H -1.522 0.390 -2.707
C -1.715 -2.748 1.815
O 2.388 2.427 -0.400
C -0.820 -0.870 0.191
C 0.692 0.772 -0.223
O 2.337 1.180 1.451
H -2.076 -3.504 2.467
SMILES: C#Cc1nccc(C(=O)O)n1

15
C7H3F3N2
C -0.561 0.054 1.549
F 1.471 1.592 2.503
C -0.500 -0.592 -1.042
N -1.533 -1.060 -0.326
N 0.501 0.165 -0.586
F 1.644 2.490 0.553
H -0.415 -1.482 -4.634
C -0.468 -0.938 -2.435
C -1.549 -0.729 0.961
C 0.451 0.473 0.705
C -0.440 -1.228 -3.603
F 2.764 0.713 1.022
H -2.381 -1.104 1.542
H -0.582 0.316 2.594
C 1.598 1.328 1.198
SMILES: C#Cc1nccc(C(F)(F)F)n1